**Calculated reaction thermochemistry (isolated molecules, 298.15 K, ±0.5 to 1 kcal/mol)**

reaction: type | reaction enthalpy (kcal/mol)
- N#CCc1cc(C(F)F)on1 + O[N+](=O)[O-] ⇌ N#CCc1noc(C(F)F)c1[N+](=O)[O-] + O: nitration of the aromatic ring with nitric acid | -20.0
- N#CCc1cc(C(F)F)on1 + ClCl ⇌ N#CCc1cc(C(F)(F)Cl)on1 + Cl: chlorination of a saturated carbon | -27.4
- N#CCc1cc(C(F)F)on1 + C ⇌ CC#N + Cc1cc(C(F)F)on1: exchange of groups with methane | -2.7
- N#CCc1cc(C(F)F)on1 + O ⇌ NC(=O)Cc1cc(C(F)F)on1: addition of water to the C≡N bond | -20.5
- N#CCc1cc(C(F)F)on1 + ClCl ⇌ N#CC(Cl)c1cc(C(F)F)on1 + Cl: chlorination of a saturated carbon | -21.0
- N#CCc1cc(C(F)F)on1 + C ⇌ C#N + CCc1cc(C(F)F)on1: exchange of groups with methane | 5.7
- N#CCc1cc(C(F)F)on1 + ClCl ⇌ N#CCc1noc(C(F)F)c1Cl + Cl: chlorination of the aromatic ring | -22.5
- ON=CC1NCCN1 + C ⇌ C=NO + CC1NCCN1: exchange of groups with methane | 5.0
- ON=CC1NCCN1 + ClCl ⇌ ON=CC1(Cl)NCCN1 + Cl: chlorination of a saturated carbon | -36.3
- ON=CC1NCCN1 + [H][H] ⇌ ONCC1NCCN1: hydrogenation of the C=N bond | -17.1
- ON=CC1NCCN1 + ClCl ⇌ ON=CC1NCC(Cl)N1 + Cl: chlorination of a saturated carbon | -35.6
- CN=C([SiH3])CC#N + C ⇌ CCC#N + CN=C[SiH3]: exchange of groups with methane | 6.0
- CN=C([SiH3])CC#N + ClCl ⇌ N#CCC([SiH3])=NCCl + Cl: chlorination of a saturated carbon | -28.3
- CN=C([SiH3])CC#N + C ⇌ CC#N + CN=C(C)[SiH3]: exchange of groups with methane | 1.0
- CN=C([SiH3])CC#N + [H][H] ⇌ CNC([SiH3])CC#N: hydrogenation of the C=N bond | -21.6
- CN=C([SiH3])CC#N + O ⇌ CN=C([SiH3])CC(N)=O: addition of water to the C≡N bond | -19.7
- O=C(CS)c1cccc(S)c1 + C#N ⇌ N#CC(O)(CS)c1cccc(S)c1: addition of hydrogen cyanide to the carbonyl group | -11.1
- O=C(CS)c1cccc(S)c1 + CO ⇌ COC(O)(CS)c1cccc(S)c1: addition of methanol to the carbonyl group | -12.0
- O=C(CS)c1cccc(S)c1 + O[N+](=O)[O-] ⇌ O=C(CS)c1cc(S)cc([N+](=O)[O-])c1 + O: nitration of the aromatic ring with nitric acid | -28.9
- O=C(CS)c1cccc(S)c1 + ClCl ⇌ O=C(c1cccc(S)c1)C(S)Cl + Cl: chlorination of a saturated carbon | -25.9
- O=C(CS)c1cccc(S)c1 + NO ⇌ ON=C(CS)c1cccc(S)c1 + O: oxime formation | -11.1
- O=C(CS)c1cccc(S)c1 + C ⇌ CCS + O=Cc1cccc(S)c1: exchange of groups with methane | 6.9
- O=C(CS)c1cccc(S)c1 + ClCl ⇌ O=C(CS)c1cc(S)ccc1Cl + Cl: chlorination of the aromatic ring | -25.2
- O=C(CS)c1cccc(S)c1 + CN ⇌ CN=C(CS)c1cccc(S)c1 + O: imine formation with methylamine | -0.7
- COP(=O)(CC(=O)NCc1ccccc1)OC + ClCl ⇌ COP(=O)(OC)C(Cl)C(=O)NCc1ccccc1 + Cl: chlorination of a saturated carbon | -19.6
- COP(=O)(CC(=O)NCc1ccccc1)OC + O ⇌ COP(=O)(CC(=O)O)OC + NCc1ccccc1: hydrolysis of the C(=O)-N bond | 11.9
- COP(=O)(CC(=O)NCc1ccccc1)OC + ClCl ⇌ COP(=O)(CC(=O)NCc1cccc(Cl)c1)OC + Cl: chlorination of the aromatic ring | -27.1
- COP(=O)(CC(=O)NCc1ccccc1)OC + O[N+](=O)[O-] ⇌ COP(=O)(CC(=O)NCc1ccccc1[N+](=O)[O-])OC + O: nitration of the aromatic ring with nitric acid | -29.0
- COP(=O)(CC(=O)NCc1ccccc1)OC + C ⇌ CC(=O)NCc1ccccc1 + COP(C)(=O)OC: exchange of groups with methane | 5.7
- COP(=O)(CC(=O)NCc1ccccc1)OC + ClCl ⇌ COP(=O)(CC(=O)NC(Cl)c1ccccc1)OC + Cl: chlorination of a saturated carbon | -26.6
- COP(=O)(CC(=O)NCc1ccccc1)OC + O[N+](=O)[O-] ⇌ COP(=O)(CC(=O)NCc1cccc([N+](=O)[O-])c1)OC + O: nitration of the aromatic ring with nitric acid | -28.7
- COP(=O)(CC(=O)NCc1ccccc1)OC + ClCl ⇌ COP(=O)(CC(=O)NCc1ccc(Cl)cc1)OC + Cl: chlorination of the aromatic ring | -25.8
- N#CCC(=O)CC(N)=O + CO ⇌ COC(O)(CC#N)CC(N)=O: addition of methanol to the carbonyl group | -14.2
- N#CCC(=O)CC(N)=O + ClCl ⇌ N#CCC(=O)C(Cl)C(N)=O + Cl: chlorination of a saturated carbon | -24.4
- N#CCC(=O)CC(N)=O + C#N ⇌ N#CCC(O)(C#N)CC(N)=O: addition of hydrogen cyanide to the carbonyl group | -13.8
- N#CCC(=O)CC(N)=O + ClCl ⇌ N#CC(Cl)C(=O)CC(N)=O + Cl: chlorination of a saturated carbon | -20.2
- N#CCC(=O)CC(N)=O + CN ⇌ CN=C(CC#N)CC(N)=O + O: imine formation with methylamine | -2.4
- N#CCC(=O)CC(N)=O + O ⇌ N + N#CCC(=O)CC(=O)O: hydrolysis of the C(=O)-N bond | 2.2
- N#CCC(=O)CC(N)=O + C ⇌ CC(=O)CC#N + CC(N)=O: exchange of groups with methane | 2.1
- N#CCC(=O)CC(N)=O + [H][H] ⇌ N#CCC(O)CC(N)=O: hydrogenation of the C=O bond | -20.6
- COC(=O)C1C=CCCC1c1ccc(Cl)cc1 + O ⇌ COC(=O)C1C(O)CCCC1c1ccc(Cl)cc1: addition of water to the C=C bond | -13.1
- COC(=O)C1C=CCCC1c1ccc(Cl)cc1 + Br ⇌ COC(=O)C1CC(Br)CCC1c1ccc(Cl)cc1: addition of hydrogen bromide to the C=C bond | -19.0
- COC(=O)C1C=CCCC1c1ccc(Cl)cc1 + O ⇌ CO + O=C(O)C1C=CCCC1c1ccc(Cl)cc1: hydrolysis of the C(=O)-O bond | 5.2
- COC(=O)C1C=CCCC1c1ccc(Cl)cc1 + O[N+](=O)[O-] ⇌ COC(=O)C1C=CCCC1c1ccc(Cl)cc1[N+](=O)[O-] + O: nitration of the aromatic ring with nitric acid | -26.6
- COC(=O)C1C=CCCC1c1ccc(Cl)cc1 + O[N+](=O)[O-] ⇌ COC(=O)C1C=CCCC1c1ccc(Cl)c([N+](=O)[O-])c1 + O: nitration of the aromatic ring with nitric acid | -23.8
- COC(=O)C1C=CCCC1c1ccc(Cl)cc1 + BrBr ⇌ COC(=O)C1C(c2ccc(Cl)cc2)CCC(Br)C1Br: addition of bromine to the C=C bond | -30.2
- COC(=O)C1C=CCCC1c1ccc(Cl)cc1 + C ⇌ CC1C=CCCC1c1ccc(Cl)cc1 + COC=O: exchange of groups with methane | 8.6
- COC(=O)C1C=CCCC1c1ccc(Cl)cc1 + [H][H] ⇌ COC(=O)C1CCCCC1c1ccc(Cl)cc1: hydrogenation of the C=C bond | -29.3
- O=[N+]([O-])c1ccc(B(O)O)[nH]1 + ClCl ⇌ O=[N+]([O-])c1cc(Cl)c(B(O)O)[nH]1 + Cl: chlorination of the aromatic ring | -28.6
- O=[N+]([O-])c1ccc(B(O)O)[nH]1 + 3 [H][H] ⇌ Nc1ccc(B(O)O)[nH]1 + 2 O: reduction of the nitro group with hydrogen | -107.6
- O=[N+]([O-])c1ccc(B(O)O)[nH]1 + O[N+](=O)[O-] ⇌ O=[N+]([O-])c1cc(B(O)O)[nH]c1[N+](=O)[O-] + O: nitration of the aromatic ring with nitric acid | -19.2
- O=[N+]([O-])c1ccc(B(O)O)[nH]1 + O[N+](=O)[O-] ⇌ O=[N+]([O-])c1cc([N+](=O)[O-])c(B(O)O)[nH]1 + O: nitration of the aromatic ring with nitric acid | -31.8
- O=[N+]([O-])c1ccc(B(O)O)[nH]1 + ClCl ⇌ O=[N+]([O-])c1[nH]c(B(O)O)cc1Cl + Cl: chlorination of the aromatic ring | -23.8